## Reaction thermochemistry, computed (gas phase, 298.15 K, ±0.5 to 1.2 kcal/mol)

{"reaction": "C#CCCCCC + C ⇌ C#CCCCC + CC", "type": "exchange of groups with methane", "heat_of_reaction_kcal_per_mol": 2.7}
{"reaction": "CC(=O)NC(O)(c1nnc[nH]1)C1CCCc2ccccc21 + O[N+](=O)[O-] ⇌ CC(=O)NC(O)(c1nnc[nH]1)C1CCCc2ccc([N+](=O)[O-])cc21 + O", "type": "nitration of the aromatic ring with nitric acid", "heat_of_reaction_kcal_per_mol": -29.4}
{"reaction": "CC(=O)C=NC(=O)CC(C)C + ClCl ⇌ CC(=O)C=NC(=O)C(Cl)C(C)C + Cl", "type": "chlorination of a saturated carbon", "heat_of_reaction_kcal_per_mol": -27.7}
{"reaction": "CCC1OC1C(F)(F)F + ClCl ⇌ CCC1(Cl)OC1C(F)(F)F + Cl", "type": "chlorination of a saturated carbon", "heat_of_reaction_kcal_per_mol": -28.5}
{"reaction": "C=CC(OC(=O)CC1CO1)c1ccccc1 + O ⇌ C=CC(OC(=O)CC(O)CO)c1ccccc1", "type": "opening of the epoxide with water", "heat_of_reaction_kcal_per_mol": -25.5}
{"reaction": "CC(=O)Oc1cc2cccc(C3CC3)c2[nH]1 + O[N+](=O)[O-] ⇌ CC(=O)Oc1cc2ccc([N+](=O)[O-])c(C3CC3)c2[nH]1 + O", "type": "nitration of the aromatic ring with nitric acid", "heat_of_reaction_kcal_per_mol": -29.8}
{"reaction": "O=C(O)c1cc2cccc(Cl)c2[nH]1 + ClCl ⇌ O=C(O)c1cc2cc(Cl)cc(Cl)c2[nH]1 + Cl", "type": "chlorination of the aromatic ring", "heat_of_reaction_kcal_per_mol": -28.3}
{"reaction": "COC(=O)C(C)CCC(C)(C)C + ClCl ⇌ COC(=O)C(C)CC(Cl)C(C)(C)C + Cl", "type": "chlorination of a saturated carbon", "heat_of_reaction_kcal_per_mol": -29.3}
{"reaction": "C=CC(CCl)OC(=O)Cc1ccc(C)cc1 + ClCl ⇌ C=CC(CCl)OC(=O)Cc1ccc(C)cc1Cl + Cl", "type": "chlorination of the aromatic ring", "heat_of_reaction_kcal_per_mol": -30.3}
{"reaction": "C=CCNC(=O)NCN(C)C + Cl ⇌ CN(C)CNC(=O)NCCCCl", "type": "addition of hydrogen chloride to the C=C bond", "heat_of_reaction_kcal_per_mol": -15.7}
{"reaction": "COc1ccc2c(NC(C)=O)c[nH]c2c1 + ClCl ⇌ COc1ccc2c(NC(C)=O)c[nH]c2c1Cl + Cl", "type": "chlorination of the aromatic ring", "heat_of_reaction_kcal_per_mol": -28.0}
{"reaction": "C=CCC#CC[N+](=O)[O-] + Br ⇌ O=[N+]([O-])CC#CCCCBr", "type": "addition of hydrogen bromide to the C=C bond", "heat_of_reaction_kcal_per_mol": -18.2}